**Bond strengths, calculated (gas phase, 298.15 K, ±1.9 kJ/mol)**

CC(=S)c1cccs1

bond,radicals formed,bond dissociation enthalpy (kJ/mol)
C-C,[CH3] + S=[C]c1cccs1,348.4
C-C,C[C]=S + [c]1cccs1,448.3
C-H,[CH2]C(=S)c1cccs1 + [H],364.0
C-H,CC(=S)c1[c]ccs1 + [H],481.6
C-H,CC(=S)c1c[c]cs1 + [H],482.3
C-H,CC(=S)c1cc[c]s1 + [H],490.2

COC1CCC(S)C1

bond,radicals formed,bond dissociation enthalpy (kJ/mol)
C-O,[CH3] + [O]C1CCC(S)C1,347.7
C-O,C[O] + SC1C[CH]CC1,352.5
C-S,COC1C[CH]CC1 + [SH],302.7
C-H,[CH2]OC1CCC(S)C1 + [H],399.9
C-H,CO[C]1CCC(S)C1 + [H],394.1
C-H,COC1[CH]CC(S)C1 + [H],407.8
C-H,COC1C[CH]C(S)C1 + [H],400.6
C-H,COC1CC[C](S)C1 + [H],381.7
S-H,COC1CCC([S])C1 + [H],365.7
C-H,COC1[CH]C(S)CC1 + [H],405.7

NCc1coc(Br)n1

bond,radicals formed,bond dissociation enthalpy (kJ/mol)
C-N,[NH2] + [CH2]c1coc(Br)n1,313.1
C-C,[CH2]N + Brc1n[c]co1,436.7
C-Br,NCc1co[c]n1 + [Br],351.3
N-H,[NH]Cc1coc(Br)n1 + [H],422.8
C-H,N[CH]c1coc(Br)n1 + [H],339.3
C-H,NCc1[c]oc(Br)n1 + [H],509.5

CC(=O)CC=CC(C)C

bond,radicals formed,bond dissociation enthalpy (kJ/mol)
C-C,[CH3] + CC(C)C=CC[C]=O,352.1
C-C,C[C]=O + [CH2]C=CC(C)C,287.6
C-C,[CH2]C(C)=O + [CH]=CC(C)C,397.2
C-C,[CH]=CCC(C)=O + C[CH]C,415.9
C-C,C[CH]C=CCC(C)=O + [CH3],310.8
C-H,[CH2]C(=O)CC=CC(C)C + [H],402.1
C-H,CC(=O)[CH]C=CC(C)C + [H],334.0
C-H,CC(=O)C[C]=CC(C)C + [H],454.5
C-H,CC(=O)CC=[C]C(C)C + [H],453.9
C-H,C[C](C)C=CCC(C)=O + [H],349.0
C-H,[CH2]C(C)C=CCC(C)=O + [H],426.5

O=CC1C=CC=C1

bond,radicals formed,bond dissociation enthalpy (kJ/mol)
C-C,[CH]=O + [CH]1C=CC=C1,272.6
C-H,O=[C]C1C=CC=C1 + [H],380.3
C-H,O=C[C]1C=CC=C1 + [H],322.5
C-H,O=CC1[C]=CC=C1 + [H],489.0
C-H,O=CC1C=[C]C=C1 + [H],484.6

CN=CCO

bond,radicals formed,bond dissociation enthalpy (kJ/mol)
C-N,[CH3] + [N]=CCO,325.8
C-C,[CH]=NC + [CH2]O,371.9
C-O,[CH2]C=NC + [OH],355.6
C-H,[CH2]N=CCO + [H],376.2
C-H,CN=[C]CO + [H],414.0
C-H,CN=C[CH]O + [H],331.3
O-H,CN=CC[O] + [H],454.2

CSC1COC(CN)C1

bond,radicals formed,bond dissociation enthalpy (kJ/mol)
C-S,[CH3] + NCC1CC([S])CO1,308.8
C-S,C[S] + NCC1C[CH]CO1,299.0
C-C,CSC1C[CH]OC1 + [CH2]N,336.1
C-N,[CH2]C1CC(SC)CO1 + [NH2],366.9
C-H,[CH2]SC1COC(CN)C1 + [H],391.4
C-H,CS[C]1COC(CN)C1 + [H],387.0
C-H,CSC1[CH]OC(CN)C1 + [H],387.2
C-H,CSC1CO[C](CN)C1 + [H],395.5
C-H,CSC1COC([CH]N)C1 + [H],386.7
N-H,CSC1COC(C[NH])C1 + [H],424.2
C-H,CSC1[CH]C(CN)OC1 + [H],410.2

OCc1cnn[nH]1

bond,radicals formed,bond dissociation enthalpy (kJ/mol)
C-O,[OH] + [CH2]c1cnn[nH]1,342.2
C-C,[CH2]O + [c]1cnn[nH]1,454.0
O-H,[O]Cc1cnn[nH]1 + [H],443.0
C-H,O[CH]c1cnn[nH]1 + [H],353.7
C-H,OCc1[c]nn[nH]1 + [H],500.9
N-H,OCC1=CN=N[N]1 + [H],444.2